# Enthalpies of isomers of C9H8F3NO, calculated (gas phase, 298.15 K, from a machine-learned potential, ±0.01 eV)

| isomer | relative enthalpy (eV) |
| --- | --- |
| O/N=C(/CC(F)(F)F)c1ccccc1 | 0.058 |
| O/N=C(\CC(F)(F)F)c1ccccc1 | 0.000 |